## Geometry, calculated (isolated molecules, Å, at the energy minimum)

### C#CCC(C)(C)C(=O)OC, C8H12O2

22
C8H12O2
C 1.61 -0.46 0.38
O -2.03 -0.50 -0.11
H 0.68 2.11 0.74
H -2.88 -2.34 -0.56
C 3.62 1.27 0.09
C -0.08 1.35 0.86
C 0.25 0.14 -0.02
H 1.02 1.30 -1.66
O -0.58 -2.05 0.60
H -1.05 1.77 0.59
H 1.57 -0.79 1.42
C 0.25 0.55 -1.49
H 0.46 -0.31 -2.13
H -0.11 1.07 1.92
H -3.10 -1.79 1.11
H -0.71 0.97 -1.77
C -0.80 -0.94 0.20
C -3.06 -1.47 0.07
H -3.98 -0.97 -0.21
C 2.71 0.49 0.22
H 4.42 1.96 -0.03
H 1.80 -1.35 -0.22

Rotational constants (GHz): 3.088, 0.757, 0.704

### CS(=O)(=O)[C@@]1(C(=O)Nc2cnnnc2)CCOC1, C9H12N4O4S

30
C9H12N4O4S
H -2.03 -1.42 -1.72
C 0.67 -1.80 -0.10
H -0.59 -1.63 -3.41
O -0.98 0.96 -2.41
H -2.43 -1.22 -0.01
C 1.62 3.06 1.75
O -1.44 0.14 1.49
C 0.35 -1.14 -3.19
N -0.05 3.28 3.81
C -1.66 -1.55 -0.70
H 2.34 3.04 0.94
C -0.28 2.32 2.91
C 0.56 2.16 1.81
H 1.11 1.25 0.04
H -1.39 -3.26 0.61
S 0.11 0.13 -1.99
O 1.40 0.73 -1.75
H 1.08 -1.86 -2.82
N 0.45 1.20 0.81
C -0.38 -0.72 -0.48
H 0.73 -0.61 -4.06
N 0.97 4.10 3.70
N 1.81 4.00 2.67
C -1.20 -2.98 -0.43
H -1.14 1.69 3.08
H -1.66 -3.72 -1.09
O 0.20 -2.99 -0.68
H 1.67 -1.58 -0.47
H 0.71 -1.88 0.99
C -0.54 0.27 0.69

Rotational constants (GHz): 0.810, 0.231, 0.204